# Bond dissociation enthalpy by substituent (calculated, isolated molecules, 298.15 K, from a machine-learned potential, ±0.5 kcal/mol)

substituent: molecule, product, bond dissociation enthalpy (kcal/mol)
carboxy: CC(CCC(=O)O)[N+](=O)[O-], CC(C[CH]C(=O)O)[N+](=O)[O-] + [H], 95.3
cyano: CC(CCC#N)[N+](=O)[O-], CC(C[CH]C#N)[N+](=O)[O-] + [H], 93.7
vinyl: C=CCCC(C)[N+](=O)[O-], C=C[CH]CC(C)[N+](=O)[O-] + [H], 86.4
H: CCC(C)[N+](=O)[O-], [CH2]CC(C)[N+](=O)[O-] + [H], 102.1
chloro: CC(CCCl)[N+](=O)[O-], CC(C[CH]Cl)[N+](=O)[O-] + [H], 97.7